Heats of reaction, calculated (gas phase, 298.15 K, ±2 kJ/mol)

reaction	reaction enthalpy (kJ/mol)
[N-]=[N+]=NCC(N)Cl + hydrogen chloride, Cl ⇌ [N-]=[N+]=NCCN + chlorine, ClCl	146